Isomers of C10H7F3N6O2 (calculated, gas phase, 298.15 K, ±4 kJ/mol)

isomer                                          ΔH relative to the lowest isomer listed (kJ/mol)
O/N=C\c1c(/C(=C\NO)C(F)(F)F)ncc2cnnnc12         364.5
O=C(Oc1cnccn1)[C@@H]1Nc2nn[nH]c2[C@H]1C(F)(F)F  0.0